## Calculated geometry (gas phase, Å, at the energy minimum)

15
C4H6ClNO3
H -1.091 0.524 -1.808
H 1.076 -0.138 0.295
Cl 2.823 1.069 -1.884
H -1.918 0.915 2.087
C 0.630 0.028 -0.677
C -0.646 0.376 -0.835
H 0.959 -0.045 -2.789
O -1.577 0.587 0.143
C -1.132 0.541 1.440
H 2.007 -1.121 -1.847
O -0.236 -0.964 2.949
C 1.508 -0.157 -1.859
H -0.195 1.068 1.605
N -0.876 -0.882 1.913
O -1.334 -1.801 1.268
SMILES: O=[N+]([O-])CO/C=C/CCl

12
C3H4ClNO3
N -1.541 -0.992 -0.811
H -1.813 -0.601 1.220
C 1.846 1.442 0.100
H 2.834 1.382 -0.323
O -2.341 -1.912 -0.833
Cl 1.418 2.943 0.810
C 1.018 0.405 0.056
H -0.372 -1.583 0.806
H 1.312 -0.523 -0.415
O -0.239 0.470 0.585
O -1.163 -0.333 -1.758
C -0.958 -0.697 0.562
SMILES: O=[N+]([O-])CO/C=C\Cl

23
C9H9NO4
O 1.546 -3.610 2.306
H -0.318 -2.834 3.968
H -0.705 3.442 -1.009
C 0.077 -2.102 3.272
H -1.515 -0.458 0.516
H 0.823 -0.636 -3.345
C -0.867 0.207 1.071
H 0.599 1.482 -4.604
H -0.156 3.531 -3.431
C 0.485 0.261 -2.844
C -0.060 2.600 -2.890
O -0.038 -2.844 1.029
O -0.547 1.402 0.497
O -0.912 -1.220 2.926
C 0.187 0.207 -1.485
H 0.306 -0.716 -0.934
C -0.369 2.562 -1.539
C -0.435 -0.083 2.291
H 0.237 0.547 2.860
C -0.248 1.362 -0.847
C 0.363 1.449 -3.551
H 0.979 -1.632 3.662
N 0.566 -2.919 2.080
SMILES: O=[N+]([O-])CO/C=C/Oc1ccccc1

15
C3H7NO3Si
N 0.304 0.976 -2.134
H -0.294 -2.877 2.116
O 1.362 1.402 -1.725
O -0.654 1.609 -0.022
H 1.968 -2.333 1.570
H -1.505 0.280 -1.359
C -0.947 1.211 -1.301
H 0.756 -0.971 3.151
C -0.202 0.643 0.837
O 0.109 0.386 -3.185
Si 0.651 -1.763 1.910
H -0.060 -1.021 -0.441
H -1.471 2.019 -1.802
H -0.073 1.078 1.818
C 0.057 -0.638 0.566
SMILES: O=[N+]([O-])CO/C=C/[SiH3]

15
C3H7NO3Si
O -2.117 2.860 1.195
H 2.734 0.083 -0.395
N -1.356 2.102 0.617
H -2.214 0.283 1.150
H 0.137 -1.680 -2.130
C -0.507 -0.603 -0.516
O -0.736 2.329 -0.401
C 0.450 -1.218 -1.203
H 2.350 -2.065 0.598
Si 2.221 -1.276 -0.642
H -0.994 0.919 2.298
O -0.220 -0.013 0.695
H -1.545 -0.529 -0.822
C -1.225 0.728 1.257
H 3.023 -1.918 -1.700
SMILES: O=[N+]([O-])CO/C=C\[SiH3]

24
C9H8N2O5
H 2.006 -1.279 -0.875
O -2.339 -3.276 -2.484
H 2.163 0.816 -0.142
H -1.033 -0.872 -1.222
C 0.076 0.372 0.167
H -2.002 0.227 0.687
C 1.011 -1.393 -1.276
C -0.034 -0.674 -0.854
C 0.199 2.319 2.135
H 0.023 -3.237 -3.741
H -0.669 -1.665 -3.217
H 2.267 2.527 1.642
H -1.887 1.977 2.450
C -1.065 0.727 0.894
C -0.173 -2.580 -2.901
O -0.818 -3.892 -1.055
O 1.005 -2.371 -2.229
N -1.198 -3.316 -2.051
C 1.349 2.005 1.426
O 1.346 3.892 3.365
C 1.278 1.037 0.438
O -0.759 3.606 3.787
C -1.014 1.699 1.882
N 0.267 3.351 3.174
SMILES: O=[N+]([O-])CO/C=C/c1ccc([N+](=O)[O-])cc1